Geometry, computed (gas phase, Å, at the energy minimum)

CC(=O)CC/C=C\C(C)C, C9H16O

26
CC(=O)CC/C=C\C(C)C
C 1.685 -1.329 0.333
C -1.822 -0.694 -1.311
H 3.460 -1.657 -0.816
H -3.750 0.248 0.388
H 2.988 0.340 0.750
H 0.194 0.188 1.974
H -0.730 1.842 -1.301
H -0.909 -1.253 -1.511
H -1.357 -0.362 0.743
C -1.642 0.243 -0.117
O 0.753 -2.025 0.673
H -2.621 -1.410 -1.118
H 1.230 2.239 -0.082
H 1.981 -2.385 -1.503
H 1.337 1.491 2.269
C 0.552 1.476 0.290
H -2.085 -0.127 -2.206
C 2.163 -0.195 1.222
C -2.952 0.965 0.196
C 2.390 -1.527 -0.980
C -0.563 1.242 -0.410
H -2.848 1.608 1.069
H -3.256 1.588 -0.647
H 2.534 -0.640 2.148
C 1.004 0.761 1.529
H 2.264 -0.625 -1.582

Rotational constants (GHz): 1.874, 0.859, 0.720

CC(=O)CC/C=C\C1CCC1, C10H16O

27
CC(=O)CC/C=C\C1CCC1
C 0.344 0.687 1.367
H 1.264 -3.619 -0.579
H 0.897 -3.290 -2.288
H 1.175 0.981 2.004
H -1.888 -0.336 0.225
O -0.251 -1.175 -1.518
C 0.802 3.287 -0.910
C 1.328 1.846 -0.743
H 1.435 1.216 -1.622
H 2.258 1.836 -0.171
C -0.298 -2.206 -0.884
C 0.468 -3.434 -1.302
C 0.019 3.093 0.406
H -0.651 -3.000 1.071
H -0.974 3.528 0.494
C -0.344 -0.405 1.716
H 1.527 4.096 -0.959
H -0.027 -0.936 2.609
C -1.514 -1.005 0.996
H -0.712 1.214 -0.420
H 0.127 3.362 -1.762
C -1.157 -2.344 0.358
H -2.060 -2.878 0.045
H -0.183 -4.308 -1.295
C 0.121 1.561 0.187
H 0.620 3.394 1.265
H -2.324 -1.167 1.711

Rotational constants (GHz): 1.887, 0.611, 0.512

CC(=O)CC/C=C/CF, C7H11FO

20
CC(=O)CC/C=C/CF
O -0.547 -2.018 -1.106
C -0.087 -0.026 1.212
C 1.076 -0.269 -1.005
H -0.987 -0.602 1.026
C -1.400 1.472 2.687
H -1.665 2.493 2.411
H 0.747 1.612 2.235
H -0.877 -1.591 -3.569
C 1.152 -0.475 0.504
H 0.745 -0.861 -3.703
H -2.226 0.805 2.443
C -0.143 1.029 2.027
H 2.011 0.071 0.893
H 1.313 -1.536 0.700
F -1.241 1.464 4.072
H 0.864 0.776 -1.247
C 0.045 -1.139 -1.694
C -0.197 -0.854 -3.154
H 2.040 -0.494 -1.470
H -0.624 0.143 -3.262

Rotational constants (GHz): 4.001, 0.560, 0.542

CC(=O)CC/C=C\CF, C7H11FO

20
CC(=O)CC/C=C\CF
H -2.185 -1.471 1.708
C 1.173 -0.686 -1.710
H 2.185 0.707 1.083
C 1.268 0.524 0.521
H -0.505 0.131 -2.754
C 0.526 0.387 -2.517
C -1.230 0.238 0.876
H -2.322 -0.032 2.704
C -2.340 -0.392 1.675
C 0.145 0.225 1.510
H -3.300 -0.176 1.217
H 0.126 0.971 2.311
O -1.427 0.740 -0.209
H 0.537 1.355 -2.026
H 1.381 -1.597 -2.257
H 0.298 -0.739 2.002
F 1.210 0.512 -3.727
H 1.027 1.435 -0.021
H 1.938 -1.508 0.031
C 1.493 -0.624 -0.416

Rotational constants (GHz): 2.847, 0.843, 0.723